Enthalpies of isomers of C14H19N5O4S, calculated (isolated molecules, 298.15 K, machine-learned potential, ±0.3 kcal/mol)

isomer,enthalpy above the lowest of these (kcal/mol)
COC(=O)C(C)(C)c1cncn1[C@@H](CO)O[C@@H]1Cc2nsnc2N1,0.0
COC(=O)C(C)(C)c1cncn1[C@@H](CO)O[C@H]1Cc2nsnc2N1,2.4